# Computed bond dissociation enthalpy by substituent (gas phase, 298.15 K, from a machine-learned potential, ±0.6 kcal/mol)

| substituent | molecule | product | bond dissociation enthalpy (kcal/mol) |
| --- | --- | --- | --- |
| amino | CC(=O)c1ccc2cccc(N)c2c1 | CC(=O)c1[c]cc2cccc(N)c2c1 + [H] | 112.1 |
| acetamido | CC(=O)Nc1cccc2ccc(C(C)=O)cc12 | CC(=O)Nc1cccc2c[c]c(C(C)=O)cc12 + [H] | 112.2 |
| tert-butyl | CC(=O)c1ccc2cccc(C(C)(C)C)c2c1 | CC(=O)c1[c]cc2cccc(C(C)(C)C)c2c1 + [H] | 112.3 |
| isopropyl | CC(=O)c1ccc2cccc(C(C)C)c2c1 | CC(=O)c1[c]cc2cccc(C(C)C)c2c1 + [H] | 112.3 |
| ethyl | CCc1cccc2ccc(C(C)=O)cc12 | CCc1cccc2c[c]c(C(C)=O)cc12 + [H] | 112.4 |
| cyclopropyl | CC(=O)c1ccc2cccc(C3CC3)c2c1 | CC(=O)c1[c]cc2cccc(C3CC3)c2c1 + [H] | 112.5 |
| vinyl | C=Cc1cccc2ccc(C(C)=O)cc12 | C=Cc1cccc2c[c]c(C(C)=O)cc12 + [H] | 112.5 |
| methylthio | CSc1cccc2ccc(C(C)=O)cc12 | CSc1cccc2c[c]c(C(C)=O)cc12 + [H] | 113.0 |
| aminomethyl | CC(=O)c1ccc2cccc(CN)c2c1 | CC(=O)c1[c]cc2cccc(CN)c2c1 + [H] | 113.1 |
| fluoro | CC(=O)c1ccc2cccc(F)c2c1 | CC(=O)c1[c]cc2cccc(F)c2c1 + [H] | 113.1 |
| ethynyl | C#Cc1cccc2ccc(C(C)=O)cc12 | C#Cc1cccc2c[c]c(C(C)=O)cc12 + [H] | 113.2 |
| hydroxymethyl | CC(=O)c1ccc2cccc(CO)c2c1 | CC(=O)c1[c]cc2cccc(CO)c2c1 + [H] | 113.5 |
| trifluoromethyl | CC(=O)c1ccc2cccc(C(F)(F)F)c2c1 | CC(=O)c1[c]cc2cccc(C(F)(F)F)c2c1 + [H] | 113.5 |
| methylsulfonyl | CC(=O)c1ccc2cccc(S(C)(=O)=O)c2c1 | CC(=O)c1[c]cc2cccc(S(C)(=O)=O)c2c1 + [H] | 113.8 |
| cyano | CC(=O)c1ccc2cccc(C#N)c2c1 | CC(=O)c1[c]cc2cccc(C#N)c2c1 + [H] | 113.9 |
| nitro | CC(=O)c1ccc2cccc([N+](=O)[O-])c2c1 | CC(=O)c1[c]cc2cccc([N+](=O)[O-])c2c1 + [H] | 114.0 |
| methoxycarbonyl | COC(=O)c1cccc2ccc(C(C)=O)cc12 | COC(=O)c1cccc2c[c]c(C(C)=O)cc12 + [H] | 114.0 |
| carbamoyl | CC(=O)c1ccc2cccc(C(N)=O)c2c1 | CC(=O)c1[c]cc2cccc(C(N)=O)c2c1 + [H] | 114.0 |
| acetyl | CC(=O)c1ccc2cccc(C(C)=O)c2c1 | CC(=O)c1[c]cc2cccc(C(C)=O)c2c1 + [H] | 114.1 |
| formyl | CC(=O)c1ccc2cccc(C=O)c2c1 | CC(=O)c1[c]cc2cccc(C=O)c2c1 + [H] | 114.2 |

| substituent | molecule | product | bond dissociation enthalpy (kcal/mol) |
| --- | --- | --- | --- |
| H | CNC(=O)NCC(F)(F)F | CN[C]=O + [NH]CC(F)(F)F | 94.7 |
| tert-butyl | CC(C)(C)CNC(=O)NCC(F)(F)F | CC(C)(C)CN[C]=O + [NH]CC(F)(F)F | 94.8 |
| cyclopropyl | O=C(NCC1CC1)NCC(F)(F)F | O=[C]NCC1CC1 + [NH]CC(F)(F)F | 94.8 |
| isopropyl | CC(C)CNC(=O)NCC(F)(F)F | CC(C)CN[C]=O + [NH]CC(F)(F)F | 94.8 |
| methyl | CCNC(=O)NCC(F)(F)F | CCN[C]=O + [NH]CC(F)(F)F | 94.8 |
| vinyl | C=CCNC(=O)NCC(F)(F)F | C=CCN[C]=O + [NH]CC(F)(F)F | 95.0 |
| methoxycarbonyl | COC(=O)CNC(=O)NCC(F)(F)F | COC(=O)CN[C]=O + [NH]CC(F)(F)F | 95.6 |
| amino | NCNC(=O)NCC(F)(F)F | NCN[C]=O + [NH]CC(F)(F)F | 95.6 |
| acetyl | CC(=O)CNC(=O)NCC(F)(F)F | CC(=O)CN[C]=O + [NH]CC(F)(F)F | 95.8 |
| carbamoyl | NC(=O)CNC(=O)NCC(F)(F)F | NC(=O)CN[C]=O + [NH]CC(F)(F)F | 96.0 |
| benzyl | O=C(NCCc1ccccc1)NCC(F)(F)F | O=[C]NCCc1ccccc1 + [NH]CC(F)(F)F | 96.2 |
| trifluoromethyl | O=C(NCC(F)(F)F)NCC(F)(F)F | O=[C]NCC(F)(F)F + [NH]CC(F)(F)F | 96.2 |
| fluoro | O=C(NCF)NCC(F)(F)F | O=[C]NCF + [NH]CC(F)(F)F | 96.4 |
| mercapto | O=C(NCS)NCC(F)(F)F | O=[C]NCS + [NH]CC(F)(F)F | 96.6 |
| dimethylamino | CN(C)CNC(=O)NCC(F)(F)F | CN(C)CN[C]=O + [NH]CC(F)(F)F | 96.8 |
| chloro | O=C(NCCl)NCC(F)(F)F | O=[C]NCCl + [NH]CC(F)(F)F | 96.8 |
| bromo | O=C(NCBr)NCC(F)(F)F | O=[C]NCBr + [NH]CC(F)(F)F | 97.0 |
| acetamido | CC(=O)NCNC(=O)NCC(F)(F)F | CC(=O)NCN[C]=O + [NH]CC(F)(F)F | 97.0 |
| hydroxy | O=C(NCO)NCC(F)(F)F | O=[C]NCO + [NH]CC(F)(F)F | 97.1 |
| methylsulfonyl | CS(=O)(=O)CNC(=O)NCC(F)(F)F | CS(=O)(=O)CN[C]=O + [NH]CC(F)(F)F | 97.6 |

| substituent | molecule | product | bond dissociation enthalpy (kcal/mol) |
| --- | --- | --- | --- |
| carbamoyl | NC(=O)c1cccc(N)c1 | NC(=O)c1[c]ccc(N)c1 + [H] | 111.9 |
| tert-butyl | CC(C)(C)c1cccc(N)c1 | CC(C)(C)c1[c]ccc(N)c1 + [H] | 112.3 |
| silyl | Nc1cccc([SiH3])c1 | Nc1cc[c]c([SiH3])c1 + [H] | 112.4 |
| isopropenyl | C=C(C)c1cccc(N)c1 | C=C(C)c1[c]ccc(N)c1 + [H] | 112.8 |
| isopropyl | CC(C)c1cccc(N)c1 | CC(C)c1[c]ccc(N)c1 + [H] | 113.0 |
| methyl | Cc1cccc(N)c1 | Cc1[c]ccc(N)c1 + [H] | 113.5 |
| H | Nc1ccccc1 | Nc1cc[c]cc1 + [H] | 113.6 |
| acetamido | CC(=O)Nc1cccc(N)c1 | CC(=O)Nc1[c]ccc(N)c1 + [H] | 114.0 |
| amino | Nc1cccc(N)c1 | Nc1[c]ccc(N)c1 + [H] | 114.2 |
| hydroxy | Nc1cccc(O)c1 | Nc1cc[c]c(O)c1 + [H] | 114.3 |
| ethynyl | C#Cc1cccc(N)c1 | C#Cc1[c]ccc(N)c1 + [H] | 114.9 |